Geometry and vibrations, computed (gas phase, Å, at the energy minimum)

N#Cc1cccc(O[C@@H]2C[C@@H](F)C[C@@H]2NN)n1, C11H13FN4O

Vibrational wavenumbers, cm⁻¹: 34, 43, 63, 74, 126, 142, 168, 177, 219, 246, 280, 305, 339, 377, 389, 402, 422, 470, 479, 504, 559, 608, 650, 673, 707, 725, 742, 764, 779, 819, 826, 866, 906, 915, 937, 950, 979, 992, 1005, 1008, 1034, 1056, 1088, 1099, 1105, 1140, 1170, 1198, 1207, 1234, 1237, 1288, 1299, 1307, 1318, 1332, 1341, 1359, 1369, 1386, 1398, 1400, 1456, 1463, 1481, 1488, 1500, 1617, 1640, 1664, 2287, 3072, 3081, 3092, 3108, 3111, 3138, 3142, 3203, 3221, 3228, 3471, 3490, 3588
Zero-point energy: 150.9 kcal/mol
Entropy at 298.15 K (vibrations below 60 cm^-1 counted as 60): 511.9 J/(mol K)
Rotational constants (GHz): 0.773, 0.294, 0.262

30
N#Cc1cccc(O[C@@H]2C[C@@H](F)C[C@@H]2NN)n1 C11H13FN4O
H -0.66 0.71 1.44
H -1.55 -1.25 2.62
C 3.67 1.54 -0.31
C -1.50 0.17 -0.49
C 1.52 -0.00 0.35
N -0.94 -1.89 -1.56
H -1.40 1.24 -0.66
H -0.07 -2.20 -1.12
H 2.90 -1.65 0.55
H -3.18 -1.10 -0.89
H -3.67 0.56 -0.51
C -3.08 -0.64 1.19
C 2.37 2.02 -0.24
H 4.48 2.20 -0.58
N 1.30 1.27 0.08
C -0.79 -0.19 0.85
H -0.04 -0.10 -1.87
H -3.90 -1.33 1.40
H -0.99 -2.28 -2.49
C 3.87 0.19 -0.03
O 0.50 -0.80 0.68
C -2.97 -0.24 -0.26
N -0.96 -0.47 -1.68
C 2.80 -0.60 0.31
H 4.87 -0.23 -0.06
H -1.59 -2.16 1.09
C 2.11 3.40 -0.54
F -3.31 0.50 1.97
C -1.71 -1.18 1.55
N 1.93 4.52 -0.79

N#Cc1cccc(O[C@@H]2C[C@@H](F)C[C@H]2NN)n1, C11H13FN4O

Vibrational wavenumbers, cm⁻¹: 30, 38, 52, 98, 131, 142, 154, 172, 206, 213, 246, 276, 327, 374, 389, 393, 425, 447, 473, 480, 542, 587, 630, 673, 723, 741, 753, 768, 804, 822, 844, 880, 907, 908, 936, 966, 982, 992, 1004, 1008, 1023, 1039, 1091, 1099, 1105, 1150, 1170, 1171, 1226, 1235, 1245, 1269, 1284, 1302, 1322, 1329, 1345, 1352, 1368, 1378, 1390, 1398, 1456, 1464, 1475, 1489, 1523, 1616, 1643, 1703, 2286, 3060, 3078, 3079, 3108, 3113, 3137, 3138, 3204, 3223, 3229, 3459, 3541, 3555
Zero-point energy: 150.7 kcal/mol
Entropy at 298.15 K (vibrations below 60 cm^-1 counted as 60): 515.0 J/(mol K)
Rotational constants (GHz): 0.857, 0.298, 0.237

30
N#Cc1cccc(O[C@@H]2C[C@@H](F)C[C@H]2NN)n1 C11H13FN4O
N -0.53 0.54 -1.56
H 0.61 1.57 2.60
F -0.43 -1.23 3.88
C -0.06 0.71 2.55
N -1.79 -2.11 0.04
H -1.77 -1.21 -0.43
C -1.74 -0.12 -3.48
C 0.44 1.23 -1.00
H 0.72 -1.34 0.02
O 0.63 1.17 0.32
H 1.27 -0.20 4.06
C -0.67 0.65 -2.90
H -1.50 -2.80 -0.64
H -0.99 0.98 3.04
H 1.82 2.77 -3.67
H -0.03 1.47 -4.77
H 2.11 2.58 -1.19
H -1.25 0.43 0.73
C 1.16 2.15 -3.08
H 2.16 -0.84 1.89
N -2.59 -0.74 -3.97
N -0.84 -2.14 1.10
C 0.23 -1.17 0.98
C 0.13 1.43 -3.70
C 1.33 2.05 -1.72
C -0.24 0.30 1.09
C 1.21 -1.30 2.16
H -1.34 -2.01 1.97
C 0.58 -0.48 3.26
H 1.38 -2.33 2.44

N#Cc1cccc(O[C@@H]2C[C@H](F)C[C@@H]2NN)n1, C11H13FN4O

Vibrational wavenumbers, cm⁻¹: 28, 46, 49, 80, 109, 139, 168, 181, 198, 233, 248, 330, 358, 376, 391, 412, 424, 470, 482, 494, 564, 575, 618, 640, 670, 700, 740, 756, 814, 822, 830, 876, 898, 908, 962, 978, 996, 1005, 1010, 1010, 1035, 1047, 1080, 1096, 1114, 1148, 1172, 1184, 1231, 1236, 1242, 1274, 1286, 1302, 1321, 1331, 1340, 1361, 1372, 1374, 1389, 1403, 1454, 1465, 1486, 1491, 1501, 1615, 1643, 1668, 2285, 3062, 3069, 3073, 3093, 3131, 3136, 3139, 3204, 3224, 3229, 3448, 3462, 3590
Zero-point energy: 150.7 kcal/mol
Entropy at 298.15 K (vibrations below 60 cm^-1 counted as 60): 514.3 J/(mol K)
Rotational constants (GHz): 0.831, 0.310, 0.252

30
N#Cc1cccc(O[C@@H]2C[C@H](F)C[C@@H]2NN)n1 C11H13FN4O
N 0.17 -1.40 1.02
C -0.26 2.69 0.51
C -0.57 3.14 -0.92
H -3.02 -0.96 0.07
H -0.29 4.18 -1.09
N 2.55 -0.47 -0.74
H -3.16 -3.35 0.80
C 1.29 -3.28 1.90
C -0.93 -0.83 0.56
H 3.11 -1.06 -1.34
C 1.07 1.35 -0.92
C 0.16 2.17 -1.84
H -1.13 2.78 1.16
H 1.97 1.92 -0.68
N 2.26 -3.78 2.28
C -2.16 -1.49 0.46
H 2.15 -1.04 0.00
H 0.81 0.89 1.23
C 0.25 1.27 0.38
C -1.09 -3.43 1.36
N 1.52 0.13 -1.53
H -1.09 -4.46 1.70
O -0.92 0.45 0.16
H -0.59 1.51 -2.29
H 0.74 -0.50 -1.65
C 0.07 -2.68 1.42
F -1.94 3.08 -1.15
C -2.23 -2.80 0.86
H 0.54 3.31 0.93
H 0.71 2.65 -2.64

CSCSCS, C3H8S3

Vibrational wavenumbers, cm⁻¹: 43, 75, 142, 163, 174, 242, 262, 311, 361, 660, 681, 718, 735, 769, 777, 828, 977, 980, 995, 1170, 1205, 1227, 1253, 1354, 1427, 1434, 1472, 1493, 2700, 3046, 3059, 3084, 3122, 3136, 3149, 3152
Zero-point energy: 66.3 kcal/mol
Entropy at 298.15 K (vibrations below 60 cm^-1 counted as 60): 394.5 J/(mol K)
Rotational constants (GHz): 2.896, 1.124, 0.947

14
CSCSCS C3H8S3
S 0.79 -1.39 -0.38
H -1.33 -0.54 -1.14
H 1.99 0.14 0.93
C -0.65 0.39 2.15
S -0.09 1.33 0.72
H 0.13 0.35 2.91
C -0.46 -0.99 -1.62
H -0.92 -0.62 1.84
S 0.07 0.08 -2.98
C 1.24 0.27 0.15
H 1.71 0.80 -0.69
H -0.21 1.23 -2.36
H -0.75 -1.94 -2.06
H -1.52 0.89 2.54

C[Si](C)(C)[C@@H](C(N)=O)[P@@]([C@@H]1CC[C@@](N)(F)CSC1)[C@@H](O)F, C12H25F2N2O2PSSi

Vibrational wavenumbers, cm⁻¹: 24, 28, 39, 55, 66, 83, 90, 113, 115, 135, 137, 148, 149, 158, 168, 180, 187, 200, 212, 231, 238, 248, 257, 267, 280, 292, 298, 338, 350, 367, 378, 390, 394, 433, 448, 482, 522, 546, 568, 576, 614, 636, 660, 687, 689, 694, 707, 717, 723, 741, 753, 769, 786, 807, 814, 816, 832, 854, 870, 870, 888, 892, 907, 930, 942, 958, 980, 998, 1030, 1070, 1090, 1100, 1133, 1142, 1176, 1193, 1201, 1230, 1242, 1275, 1287, 1293, 1296, 1300, 1311, 1318, 1326, 1366, 1372, 1379, 1395, 1400, 1415, 1452, 1461, 1463, 1466, 1475, 1476, 1481, 1485, 1489, 1508, 1524, 1626, 1670, 1710, 3011, 3021, 3031, 3033, 3039, 3046, 3058, 3064, 3065, 3072, 3080, 3102, 3106, 3107, 3108, 3109, 3118, 3119, 3141, 3149, 3428, 3519, 3601, 3612, 3743
Zero-point energy: 235.6 kcal/mol
Entropy at 298.15 K (vibrations below 60 cm^-1 counted as 60): 714.7 J/(mol K)
Rotational constants (GHz): 0.425, 0.138, 0.132

46
C[Si](C)(C)[C@@H](C(N)=O)[P@@]([C@@H]1CC[C@@](N)(F)CSC1)[C@@H](O)F C12H25F2N2O2PSSi
C 1.99 -2.00 0.18
O 2.35 0.62 -1.92
N 1.60 -3.11 3.07
H 1.31 -2.57 3.87
C -0.76 1.13 -0.60
C 0.91 -4.46 1.18
H 1.41 -5.33 1.62
H 2.25 -1.77 1.21
H 1.48 0.65 -2.37
Si -0.92 3.05 -0.62
H 2.78 -1.63 -0.47
C -0.54 -2.07 0.42
P 0.69 0.43 0.32
C -0.42 -2.37 1.91
H -2.97 4.43 -0.71
C -2.77 3.36 -0.72
C 0.49 -3.54 2.31
H -3.03 0.34 -1.59
H -3.30 2.92 0.12
H 0.79 3.63 1.06
H 0.02 -4.82 0.68
H 0.95 3.61 -2.15
H -0.30 4.86 -2.15
H -2.49 -0.09 -3.19
H -3.20 2.96 -1.64
H -0.72 -2.99 -0.13
H 3.08 0.67 -0.08
C 0.66 -1.35 -0.22
H -0.08 -1.47 2.44
F 2.20 2.40 -0.52
N -2.28 0.19 -2.25
O -0.15 0.51 -2.85
C -0.13 3.78 -2.13
C -0.28 3.74 0.98
H -0.56 3.36 -3.04
F -0.33 -4.40 3.11
C -1.01 0.59 -1.98
H -0.53 4.80 1.04
H 0.56 -1.40 -1.30
H 2.16 -3.89 3.38
C 2.20 1.00 -0.63
H -0.74 3.24 1.83
H -1.41 -2.61 2.29
S 2.08 -3.79 -0.05
H -1.61 0.86 0.04
H -1.44 -1.47 0.27

C[Si](C)(C)[C@@H](C(N)=O)[P@@]([C@H]1CC[C@](N)(F)CSC1)[C@@H](O)F, C12H25F2N2O2PSSi

Vibrational wavenumbers, cm⁻¹: 21, 29, 47, 54, 70, 89, 93, 102, 120, 143, 149, 157, 165, 173, 176, 184, 191, 196, 208, 213, 216, 228, 245, 255, 264, 277, 283, 291, 322, 361, 374, 407, 417, 441, 456, 490, 509, 549, 572, 582, 616, 636, 664, 689, 691, 698, 707, 714, 718, 734, 754, 769, 784, 798, 811, 817, 834, 852, 870, 872, 883, 890, 910, 933, 948, 949, 978, 1014, 1054, 1084, 1100, 1109, 1125, 1147, 1182, 1191, 1217, 1234, 1245, 1268, 1277, 1289, 1294, 1301, 1302, 1314, 1321, 1345, 1357, 1381, 1397, 1398, 1412, 1452, 1460, 1463, 1465, 1473, 1474, 1474, 1481, 1486, 1502, 1518, 1626, 1663, 1710, 3010, 3018, 3022, 3028, 3030, 3033, 3044, 3057, 3072, 3078, 3084, 3099, 3104, 3108, 3109, 3112, 3134, 3137, 3144, 3151, 3427, 3508, 3597, 3598, 3741
Zero-point energy: 235.4 kcal/mol
Entropy at 298.15 K (vibrations below 60 cm^-1 counted as 60): 715.0 J/(mol K)
Rotational constants (GHz): 0.439, 0.137, 0.132

46
C[Si](C)(C)[C@@H](C(N)=O)[P@@]([C@H]1CC[C@](N)(F)CSC1)[C@@H](O)F C12H25F2N2O2PSSi
Si -0.05 -0.05 3.31
H 1.26 -1.32 -1.84
O 3.02 0.62 0.52
H 3.15 -1.30 0.03
S 1.16 0.92 -3.61
C -0.90 -1.17 -1.73
C 0.56 -0.62 -4.31
H 1.25 2.01 3.72
H -1.24 -0.19 1.24
C -0.21 0.15 1.40
H -1.66 0.54 5.08
C -1.65 0.63 4.00
H -2.52 0.08 3.62
C -1.57 -0.50 -2.93
H -0.04 1.41 -1.58
H 1.05 -2.26 3.38
H -1.25 3.24 0.71
C 0.52 -0.67 -1.37
H -0.87 -2.25 -1.88
C 2.57 -0.65 0.69
H 2.32 0.62 3.60
N -1.28 2.25 0.83
H -0.71 -2.43 3.28
H -1.56 -1.00 -0.87
H 0.04 -1.98 4.81
P 0.77 -1.09 0.43
H -1.09 0.86 -5.44
C 0.80 0.76 -1.82
H 1.68 1.16 -1.33
H -2.17 1.80 0.99
H -1.59 0.58 -2.80
C 0.10 -1.85 3.73
H 0.90 -0.62 -5.35
H 2.34 1.26 0.83
C -0.95 -0.79 -4.29
H -2.53 0.11 -5.21
H 1.38 0.88 5.07
H 1.02 -1.48 -3.82
C -0.11 1.60 1.06
O 0.95 2.21 1.00
C 1.36 0.96 3.98
H -1.78 1.68 3.75
N -1.54 -0.04 -5.36
F -1.19 -2.14 -4.55
H -2.61 -0.83 -2.98
F 2.85 -1.09 2.00